## Computed weakest bonds (gas phase, 298.15 K, from a machine-learned potential, ±0.5 kcal/mol)

molecule: weakest bond | bond dissociation enthalpy (kcal/mol)
C#CCCCOOC: O-O | 38.5
O=C(CCCl)OO: O-O | 46.6
O=C(CC1CC1)OO: O-O | 45.7
CS(=O)(=O)CCO[N+](=O)[O-]: N-O | 40.3
C[Si](C)(C)CC(=O)OO[N+](=O)[O-]: N-O | 29.2
CC(=O)OOCc1ccc(Cl)cc1: O-O | 36.9